**Electron affinities of radicals (calculated, isolated molecules, 298.15 K, from a machine-learned potential, ±2 kJ/mol)**

| radical | anion | electron affinity (kJ/mol) |
| --- | --- | --- |
| O=C[CH]N=CCCO | O=C[CH-]N=CCCO | 211.6 |
| [O]CCC=NCC=O | O=CCN=CCC[O-] | 226.4 |
| C=CC[C](C#N)P(C)C | C=CC[C-](C#N)P(C)C | 190.0 |
| C=C([N]C)c1ccns1 | C=C([N-]C)c1ccns1 | 191.8 |